## Calculated conformers (isolated molecules, atoms numbered as in the SMILES, hydrogens last, ±0.4 kJ/mol)

### CSC[C@@H](C(=O)O)c1ccc(N)cc1

| conformer | shape | ΔE (kJ/mol) |
| --- | --- | --- |
| 1 | C1-S2-C3-C4 88°; S2-C3-C4-C5 174°; C3-C4-C5-O6 32°; C4-C5-O7-H21 -177°; C3-C4-C8-C9 108° | 0.00 |
| 2 | C1-S2-C3-C4 74°; S2-C3-C4-C5 65°; C3-C4-C5-O6 40°; C4-C5-O7-H21 -177°; C3-C4-C8-C9 -62° | 0.61 |
| 3 | C1-S2-C3-C4 -82°; S2-C3-C4-C5 75°; C3-C4-C5-O6 37°; C4-C5-O7-H21 -176°; C3-C4-C8-C9 114° | 3.18 |
| 4 | C1-S2-C3-C4 -166°; S2-C3-C4-C5 70°; C3-C4-C5-O6 41°; C4-C5-O7-H21 -177°; C3-C4-C8-C9 111° | 4.14 |
| 5 | C1-S2-C3-C4 -68°; S2-C3-C4-C5 180°; C3-C4-C5-O6 32°; C4-C5-O7-H21 -177°; C3-C4-C8-C9 117° | 4.41 |

### CSC[C@@H](C(=O)O)c1ccccc1

| conformer | shape | ΔE (kJ/mol) |
| --- | --- | --- |
| 1 | C1-S2-C3-C4 88°; S2-C3-C4-C5 174°; C3-C4-C5-O6 30°; C4-C5-O7-H20 -177°; C3-C4-C8-C9 -69° | 0.00 |
| 2 | C1-S2-C3-C4 75°; S2-C3-C4-C5 64°; C3-C4-C5-O6 39°; C4-C5-O7-H20 -177°; C3-C4-C8-C9 -66° | 0.22 |
| 3 | C1-S2-C3-C4 -79°; S2-C3-C4-C5 76°; C3-C4-C5-O6 38°; C4-C5-O7-H20 -176°; C3-C4-C8-C9 113° | 2.74 |
| 4 | C1-S2-C3-C4 -166°; S2-C3-C4-C5 70°; C3-C4-C5-O6 40°; C4-C5-O7-H20 -178°; C3-C4-C8-C9 111° | 3.75 |
| 5 | C1-S2-C3-C4 -68°; S2-C3-C4-C5 179°; C3-C4-C5-O6 31°; C4-C5-O7-H20 -177°; C3-C4-C8-C9 -62° | 3.92 |

### CSC[C@@H](C(=O)O)c1ccncc1

| conformer | shape | ΔE (kJ/mol) |
| --- | --- | --- |
| 1 | C1-S2-C3-C4 75°; S2-C3-C4-C5 64°; C3-C4-C5-O6 41°; C4-C5-O7-H20 -178°; C3-C4-C8-C9 -68° | 0.00 |
| 2 | C1-S2-C3-C4 90°; S2-C3-C4-C5 174°; C3-C4-C5-O6 31°; C4-C5-O7-H20 -177°; C3-C4-C8-C9 -70° | 0.50 |
| 3 | C1-S2-C3-C4 -79°; S2-C3-C4-C5 75°; C3-C4-C5-O6 39°; C4-C5-O7-H20 -176°; C3-C4-C8-C9 -67° | 2.64 |
| 4 | C1-S2-C3-C4 -69°; S2-C3-C4-C5 179°; C3-C4-C5-O6 32°; C4-C5-O7-H20 -177°; C3-C4-C8-C9 -64° | 3.33 |
| 5 | C1-S2-C3-C4 -165°; S2-C3-C4-C5 70°; C3-C4-C5-O6 42°; C4-C5-O7-H20 -178°; C3-C4-C8-C9 -68° | 3.44 |

### CSC[C@@H](C(C)=O)C(=O)O

| conformer | shape | ΔE (kJ/mol) |
| --- | --- | --- |
| 1 | C1-S2-C3-C4 -74°; S2-C3-C4-C5 -53°; C3-C4-C5-C6 -49°; C3-C4-C8-O9 48°; C4-C8-O10-H20 1°; hydrogen bond O10-H···O7 1.68 Å | 0.00 |
| 2 | C1-S2-C3-C4 -61°; S2-C3-C4-C5 -175°; C3-C4-C5-C6 169°; C3-C4-C8-O9 124°; C4-C8-O10-H20 178° | 3.70 |
| 3 | C1-S2-C3-C4 56°; S2-C3-C4-C5 48°; C3-C4-C5-C6 58°; C3-C4-C8-O9 -32°; C4-C8-O10-H20 178° | 3.91 |
| 4 | C1-S2-C3-C4 59°; S2-C3-C4-C5 51°; C3-C4-C5-C6 52°; C3-C4-C8-O9 -101°; C4-C8-O10-H20 -178° | 5.87 |